# Computed geometry and vibrations (isolated molecules, Å, at the energy minimum)

## O=C(O[C@]12CCCC[C@@H]1CCCN2)c1cnc[nH]1, C13H19N3O2

37
O=C(O[C@]12CCCC[C@@H]1CCCN2)c1cnc[nH]1
C -1.47 0.80 -1.79
H -1.62 1.45 2.37
H 0.76 -3.65 0.15
C 0.52 0.96 2.59
H 2.39 0.51 -1.06
H -0.93 -3.36 -1.58
C 0.58 1.80 4.61
N 1.06 -1.77 -0.66
H -2.06 -1.11 0.14
H 1.64 -0.04 -2.56
N 1.33 1.20 3.67
C -0.71 1.46 2.95
H 1.97 -1.67 -0.23
H 0.05 -2.36 1.12
H -1.74 -3.55 -0.03
H 2.31 0.95 3.70
C -0.51 1.72 -2.54
H 1.52 2.43 -2.41
C 1.44 0.44 -1.60
H 0.69 2.33 -0.87
C -1.79 -1.54 -0.83
C 1.06 0.32 1.39
H 0.98 2.10 5.57
C -1.11 -2.89 -0.62
C 0.83 1.82 -1.83
C 0.22 -2.70 0.09
N -0.66 1.98 4.22
H -2.71 -1.66 -1.40
H -0.35 1.32 -3.55
O 2.22 -0.03 1.32
H -1.73 1.24 -0.83
H -0.61 -1.02 -2.53
H -0.96 2.70 -2.66
O 0.13 0.18 0.45
H -2.40 0.68 -2.35
C -0.85 -0.58 -1.56
C 0.49 -0.48 -0.84

Vibrational wavenumbers, cm⁻¹: 28, 53, 74, 102, 135, 155, 168, 182, 241, 244, 287, 314, 328, 358, 370, 421, 438, 479, 492, 532, 543, 557, 588, 611, 641, 685, 718, 780, 785, 805, 843, 848, 852, 858, 865, 886, 901, 903, 933, 938, 942, 1009, 1014, 1018, 1048, 1068, 1102, 1105, 1108, 1133, 1142, 1160, 1171, 1186, 1204, 1208, 1218, 1232, 1267, 1279, 1283, 1304, 1318, 1334, 1338, 1369, 1375, 1381, 1384, 1389, 1394, 1406, 1411, 1426, 1461, 1486, 1488, 1490, 1491, 1494, 1498, 1507, 1517, 1530, 1597, 1733, 2971, 3018, 3019, 3032, 3036, 3038, 3039, 3052, 3075, 3078, 3083, 3089, 3090, 3094, 3112, 3265, 3269, 3552, 3654
Zero-point energy: 200.9 kcal/mol
Entropy at 298.15 K (vibrations below 60 cm^-1 counted as 60): 512.2 J/(mol K)
Rotational constants (GHz): 0.664, 0.304, 0.277

## O=C[C@H]([C@H](O)F)[C@]1(O)CCC[C@H](F)CC1, C10H16F2O3

31
O=C[C@H]([C@H](O)F)[C@]1(O)CCC[C@H](F)CC1
C 1.38 -1.41 0.95
C 0.74 0.18 2.86
H -1.96 2.09 -2.76
H 2.20 -2.09 0.73
H 0.54 -0.46 3.72
C -0.52 0.74 -1.75
H 0.22 1.55 -1.83
C -0.45 1.04 0.73
C -1.88 1.37 -1.92
F 2.60 0.57 1.44
H -1.32 1.66 0.54
O -1.04 -1.29 -2.99
H -2.20 -0.53 -0.31
C -0.58 0.44 2.13
H 2.53 -0.97 2.71
C 1.84 -0.45 2.04
H 1.14 1.12 3.26
H 1.79 -0.07 -0.68
H 0.56 -2.02 1.33
H -1.17 -1.55 -2.07
H 0.43 1.70 0.67
F 1.03 -0.37 -3.19
C -0.33 -0.12 -3.02
C 0.99 -0.75 -0.37
O -2.86 1.12 -1.25
H -1.14 -0.49 2.05
H -0.63 0.44 -3.91
O -1.36 -1.00 -0.29
H -1.18 1.10 2.74
H 0.95 -1.53 -1.13
C -0.33 0.01 -0.40

Vibrational wavenumbers, cm⁻¹: 63, 76, 96, 120, 125, 150, 205, 225, 234, 266, 276, 305, 343, 361, 385, 394, 400, 449, 478, 528, 547, 571, 650, 688, 705, 754, 786, 807, 837, 877, 899, 908, 938, 955, 960, 984, 1003, 1033, 1053, 1084, 1092, 1104, 1124, 1152, 1167, 1197, 1227, 1242, 1257, 1279, 1298, 1303, 1341, 1368, 1376, 1384, 1391, 1399, 1405, 1413, 1418, 1426, 1431, 1452, 1478, 1481, 1491, 1498, 1510, 1511, 1768, 2945, 3038, 3046, 3050, 3051, 3055, 3063, 3070, 3079, 3082, 3097, 3101, 3106, 3129, 3619, 3720
Zero-point energy: 164.1 kcal/mol
Entropy at 298.15 K (vibrations below 60 cm^-1 counted as 60): 491.6 J/(mol K)
Rotational constants (GHz): 0.948, 0.441, 0.362